## Enthalpies of isomers of C11H18OS, calculated (gas phase, 298.15 K, ±2 kJ/mol)

isomer: relative enthalpy (kJ/mol)
C1CC[C@@]23CCS[C@@H]2OCC[C@@H]3C1: 0
OC[C@@]12CC[C@H]3CC[C@]31CCSC2: 67
C[S@@](=O)[C@H]1C=CCC[C@@H]1C1CCC1: 181
C=C[C@@H](C[C@H](C=C)[S@](C)=O)C(=C)C: 247